Electron affinities of radicals (calculated, gas phase, 298.15 K, ±3 kJ/mol):

radical: anion; electron affinity (kJ/mol)
CC(C)(C)c1ccc2ccc([S])cc2n1: CC(C)(C)c1ccc2ccc([S-])cc2n1; 252.8